**Computed bond lengths and angles (gas phase, atoms numbered as in the SMILES, hydrogens last)**

**NCc1cccc(C(=O)CCc2ccccc2)c1**

| bond | length (Å) |
| --- | --- |
| N1-C2 | 1.462 |
| C2-C3 | 1.507 |
| C3:C4 | 1.398 |
| C4:C5 | 1.388 |
| C5:C6 | 1.392 |
| C6:C7 | 1.394 |
| C7-C8 | 1.495 |
| C8=O9 | 1.215 |
| C8-C10 | 1.513 |
| C10-C11 | 1.524 |
| C11-C12 | 1.503 |
| C12:C13 | 1.395 |
| C13:C14 | 1.391 |
| C14:C15 | 1.390 |
| C15:C16 | 1.391 |
| C16:C17 | 1.391 |
| C7:C18 | 1.398 |
| C18:C3 | 1.388 |
| C17:C12 | 1.395 |
| N1-H19 | 1.011 |
| N1-H20 | 1.012 |
| C2-H21 | 1.092 |
| C2-H22 | 1.095 |
| C4-H23 | 1.081 |
| C5-H24 | 1.081 |
| C6-H25 | 1.080 |
| C10-H26 | 1.093 |
| C10-H27 | 1.094 |
| C11-H28 | 1.090 |
| C11-H29 | 1.089 |
| C13-H30 | 1.083 |
| C14-H31 | 1.081 |
| C15-H32 | 1.081 |
| C16-H33 | 1.081 |
| C17-H34 | 1.083 |
| C18-H35 | 1.082 |

| angle | value (degrees) |
| --- | --- |
| N1-C2-C3 | 110.8 |
| C2-C3-C4 | 120.4 |
| C2-C3-C18 | 120.7 |
| C4-C3-C18 | 118.9 |
| C3-C4-C5 | 120.5 |
| C4-C5-C6 | 120.3 |
| C5-C6-C7 | 119.9 |
| C6-C7-C8 | 122.2 |
| C6-C7-C18 | 119.4 |
| C8-C7-C18 | 118.3 |
| C7-C8-O9 | 120.7 |
| C7-C8-C10 | 118.3 |
| O9-C8-C10 | 121.0 |
| C8-C10-C11 | 112.9 |

**NCc1cccc(C(=O)CCl)c1**

| bond | length (Å) |
| --- | --- |
| N1-C2 | 1.462 |
| C2-C3 | 1.507 |
| C3:C4 | 1.398 |
| C4:C5 | 1.388 |
| C5:C6 | 1.391 |
| C6:C7 | 1.393 |
| C7-C8 | 1.487 |
| C8=O9 | 1.213 |
| C8-C10 | 1.519 |
| C10-Cl11 | 1.783 |
| C7:C12 | 1.398 |
| C12:C3 | 1.387 |
| N1-H13 | 1.012 |
| N1-H14 | 1.011 |
| C2-H15 | 1.092 |
| C2-H16 | 1.095 |
| C4-H17 | 1.081 |
| C5-H18 | 1.081 |
| C6-H19 | 1.080 |
| C10-H20 | 1.087 |
| C10-H21 | 1.084 |
| C12-H22 | 1.082 |

| angle | value (degrees) |
| --- | --- |
| N1-C2-C3 | 110.8 |
| C2-C3-C4 | 120.4 |
| C2-C3-C12 | 120.7 |
| C4-C3-C12 | 118.9 |
| C3-C4-C5 | 120.6 |
| C4-C5-C6 | 120.3 |
| C5-C6-C7 | 119.7 |
| C6-C7-C8 | 122.5 |
| C6-C7-C12 | 119.6 |
| C8-C7-C12 | 117.9 |
| C7-C8-O9 | 121.9 |
| C7-C8-C10 | 119.3 |
| O9-C8-C10 | 118.8 |
| C8-C10-Cl11 | 110.3 |

**NCc1cccc(C(=O)CS)c1**

| bond | length (Å) |
| --- | --- |
| N1-C2 | 1.460 |
| C2-C3 | 1.509 |
| C3:C4 | 1.392 |
| C4:C5 | 1.393 |
| C5:C6 | 1.385 |
| C6:C7 | 1.397 |
| C7-C8 | 1.493 |
| C8=O9 | 1.213 |
| C8-C10 | 1.520 |
| C10-S11 | 1.804 |
| C7:C12 | 1.394 |
| C12:C3 | 1.394 |
| N1-H13 | 1.012 |
| N1-H14 | 1.011 |
| C2-H15 | 1.095 |
| C2-H16 | 1.092 |
| C4-H17 | 1.083 |
| C5-H18 | 1.081 |
| C6-H19 | 1.080 |
| C10-H20 | 1.091 |
| C10-H21 | 1.090 |
| S11-H22 | 1.340 |
| C12-H23 | 1.080 |

| angle | value (degrees) |
| --- | --- |
| N1-C2-C3 | 111.3 |
| C2-C3-C4 | 120.6 |
| C2-C3-C12 | 120.6 |
| C4-C3-C12 | 118.9 |
| C3-C4-C5 | 120.8 |
| C4-C5-C6 | 120.1 |
| C5-C6-C7 | 119.8 |
| C6-C7-C8 | 118.1 |
| C6-C7-C12 | 119.8 |
| C8-C7-C12 | 122.1 |
| C7-C8-O9 | 120.8 |
| C7-C8-C10 | 117.1 |
| O9-C8-C10 | 122.1 |
| C8-C10-S11 | 113.9 |

**Nc1cccc(C(=O)CC(=O)O)c1**

| bond | length (Å) |
| --- | --- |
| N1-C2 | 1.390 |
| C2:C3 | 1.400 |
| C3:C4 | 1.386 |
| C4:C5 | 1.390 |
| C5:C6 | 1.395 |
| C6-C7 | 1.486 |
| C7=O8 | 1.223 |
| C7-C9 | 1.512 |
| C9-C10 | 1.526 |
| C10=O11 | 1.200 |
| C10-O12 | 1.329 |
| C6:C13 | 1.395 |
| C13:C2 | 1.392 |
| N1-H14 | 1.006 |
| N1-H15 | 1.005 |
| C3-H16 | 1.082 |
| C4-H17 | 1.080 |
| C5-H18 | 1.079 |
| C9-H19 | 1.090 |
| C9-H20 | 1.091 |
| O12-H21 | 0.980 |
| C13-H22 | 1.082 |

| angle | value (degrees) |
| --- | --- |
| N1-C2-C3 | 120.4 |
| N1-C2-C13 | 120.8 |
| C3-C2-C13 | 118.7 |
| C2-C3-C4 | 120.6 |
| C3-C4-C5 | 120.7 |
| C4-C5-C6 | 119.0 |
| C5-C6-C7 | 121.9 |
| C5-C6-C13 | 120.4 |
| C7-C6-C13 | 117.7 |
| C6-C7-O8 | 120.3 |
| C6-C7-C9 | 118.1 |
| O8-C7-C9 | 121.6 |
| C7-C9-C10 | 119.5 |
| C9-C10-O11 | 119.6 |

**Nc1cccc(C(=O)CC=O)c1**

| bond | length (Å) |
| --- | --- |
| N1-C2 | 1.394 |
| C2:C3 | 1.396 |
| C3:C4 | 1.390 |
| C4:C5 | 1.386 |
| C5:C6 | 1.396 |
| C6-C7 | 1.488 |
| C7=O8 | 1.214 |
| C7-C9 | 1.525 |
| C9-C10 | 1.510 |
| C10=O11 | 1.207 |
| C6:C12 | 1.394 |
| C12:C2 | 1.396 |
| N1-H13 | 1.006 |
| N1-H14 | 1.006 |
| C3-H15 | 1.082 |
| C4-H16 | 1.081 |
| C5-H17 | 1.079 |
| C9-H18 | 1.087 |
| C9-H19 | 1.089 |
| C10-H20 | 1.103 |
| C12-H21 | 1.082 |

| angle | value (degrees) |
| --- | --- |
| N1-C2-C3 | 120.8 |
| N1-C2-C12 | 120.3 |
| C3-C2-C12 | 118.8 |
| C2-C3-C4 | 120.5 |
| C3-C4-C5 | 120.7 |
| C4-C5-C6 | 119.1 |
| C5-C6-C7 | 118.4 |
| C5-C6-C12 | 120.4 |
| C7-C6-C12 | 121.2 |
| C6-C7-O8 | 121.8 |
| C6-C7-C9 | 118.5 |
| O8-C7-C9 | 119.6 |
| C7-C9-C10 | 109.9 |
| C9-C10-O11 | 123.9 |

**O=C(CBr)c1cccc(CO)c1**

| bond | length (Å) |
| --- | --- |
| O1=C2 | 1.213 |
| C2-C3 | 1.515 |
| C3-Br4 | 1.945 |
| C2-C5 | 1.490 |
| C5:C6 | 1.396 |
| C6:C7 | 1.386 |
| C7:C8 | 1.392 |
| C8:C9 | 1.393 |
| C9-C10 | 1.509 |
| C10-O11 | 1.414 |
| C9:C12 | 1.391 |
| C12:C5 | 1.395 |
| C3-H13 | 1.083 |
| C3-H14 | 1.085 |
| C6-H15 | 1.080 |
| C7-H16 | 1.081 |
| C8-H17 | 1.083 |
| C10-H18 | 1.090 |
| C10-H19 | 1.093 |
| O11-H20 | 0.960 |
| C12-H21 | 1.080 |

| angle | value (degrees) |
| --- | --- |
| O1-C2-C3 | 119.0 |
| O1-C2-C5 | 121.7 |
| C3-C2-C5 | 119.3 |
| C2-C3-Br4 | 109.5 |
| C2-C5-C6 | 118.1 |
| C2-C5-C12 | 122.1 |
| C6-C5-C12 | 119.8 |
| C5-C6-C7 | 119.8 |
| C6-C7-C8 | 120.0 |
| C7-C8-C9 | 120.7 |
| C8-C9-C10 | 120.4 |
| C8-C9-C12 | 119.1 |
| C10-C9-C12 | 120.5 |
| C9-C10-O11 | 113.5 |